Binding of pairs of molecules (computed, gas phase, best geometry found, against the relaxed molecules far apart, ±0.1 kcal/mol)

{"pair": "C[C@@H](O)Br with fluorobenzene, Fc1ccccc1", "energy_gained_on_contact_kcal_per_mol": 5.6}